**Tautomeric equilibria (computed, gas phase, 298.15 K, ±2 kJ/mol)**

tautomer A,tautomer B,ΔH (A to B) (kJ/mol),ΔG (A to B) (kJ/mol)
COC(=O)CN=CCS(C)(=O)=O,COC(O)=CN=CCS(C)(=O)=O,72.2,74.3